Interaction energies, computed (gas phase, molecules kept rigid in the shapes that they have in contact, zero with the same shapes far apart, ±0.1 kcal/mol)

**N#C/C=C/S and chlorobenzene, Clc1ccccc1, S···Cl**

distance (Å): interaction energy (kcal/mol)
3.75: -3.7
3.95: -6.1
4.15: -6.6
4.35: -6.2
4.55: -5.5
4.85: -4.4
5.15: -3.4
5.65: -2.2
6.15: -1.5
7.15: -0.7
8.15: -0.4
10.15: -0.2

**acetate, CC(=O)[O-] and thiophene, c1ccsc1, O···S**

2.55: -7.4
2.75: -12.0
2.95: -13.0
3.15: -12.4
3.35: -11.2
3.65: -9.1
3.95: -7.2
4.45: -4.9
4.95: -3.3
5.95: -1.6
6.95: -0.8
8.95: -0.3

**C#CCN=C=O and fluoromethane, CF, C···F**

2.46: -2.3
2.66: -3.9
2.86: -4.3
3.06: -4.1
3.26: -3.6
3.56: -2.9
3.86: -2.2
4.36: -1.4
4.86: -0.9
5.86: -0.4
6.86: -0.2
8.86: -0.1

**NCO and methylamine, CN, H···N**

1.55: -3.1
1.75: -7.2
1.95: -8.1
2.15: -7.6
2.35: -6.6
2.65: -5.1
2.95: -3.8
3.45: -2.4
3.95: -1.5
4.95: -0.7
5.95: -0.4
7.95: -0.2

**formaldehyde, C=O and sulfur dioxide, O=S=O, O···S**

2.33: -1.9
2.53: -4.7
2.73: -5.4
2.93: -5.1
3.13: -4.4
3.43: -3.4
3.73: -2.5
4.23: -1.5
4.73: -0.9
5.73: -0.4
6.73: -0.2
8.73: -0.1

**acetaldehyde, CC=O and hydroxylamine, NO, O···H**

1.50: -1.1
1.70: -5.9
1.90: -6.9
2.10: -6.4
2.30: -5.5
2.60: -4.0
2.90: -2.8
3.40: -1.6
3.90: -0.9
4.90: -0.4
5.90: -0.2
7.90: 0.0